Computed conformers (isolated molecules, atoms numbered as in the SMILES, hydrogens last, machine-learned potential, ±0.1 kcal/mol):

**C#C[C@@H](NO)[P@](C)c1ccnnc1C=C**

conformer	shape	energy above the lowest (kcal/mol)
1	C2-C3-N4-O5 -70°; C3-N4-O5-H19 112°; C2-C3-P6-C7 -66°; C3-P6-C8-C9 109°; N12-C13-C14-C15 -19°	0.00
2	C2-C3-N4-O5 -75°; C3-N4-O5-H19 115°; C2-C3-P6-C7 51°; C3-P6-C8-C9 -14°; N12-C13-C14-C15 19°	0.76
3	C2-C3-N4-O5 -70°; C3-N4-O5-H19 116°; C2-C3-P6-C7 59°; C3-P6-C8-C9 90°; N12-C13-C14-C15 -9°	0.97
4	C2-C3-N4-O5 -158°; C3-N4-O5-H19 -116°; C2-C3-P6-C7 53°; C3-P6-C8-C9 -16°; N12-C13-C14-C15 20°	1.63
5	C2-C3-N4-O5 -79°; C3-N4-O5-H19 113°; C2-C3-P6-C7 -79°; C3-P6-C8-C9 -18°; N12-C13-C14-C15 20°	2.52

**C#C[C@@H](NO)c1cc(N(C)c2cccc(S(N)(=O)=O)c2)ccc1F**

conformer	shape	energy above the lowest (kcal/mol)
1	C2-C3-N4-O5 -73°; C3-N4-O5-H28 111°; C2-C3-C6-C7 -37°; C7-C8-N9-C10 -115°; C8-N9-C11-C12 -144°	0.00
2	C2-C3-N4-O5 -72°; C3-N4-O5-H28 113°; C2-C3-C6-C7 -18°; C7-C8-N9-C10 108°; C8-N9-C11-C12 -36°	0.89
3	C2-C3-N4-O5 56°; C3-N4-O5-H28 120°; C2-C3-C6-C7 -28°; C7-C8-N9-C10 106°; C8-N9-C11-C12 -36°	1.16
4	C2-C3-N4-O5 174°; C3-N4-O5-H28 120°; C2-C3-C6-C7 -42°; C7-C8-N9-C10 -109°; C8-N9-C11-C12 38°	1.30
5	C2-C3-N4-O5 -179°; C3-N4-O5-H28 112°; C2-C3-C6-C7 131°; C7-C8-N9-C10 -92°; C8-N9-C11-C12 -144°	1.41

**C#C[C@@H](Nc1c(O)cc(OC)c2c(O)c(O)ncc12)C(=O)OC**

conformer	shape	energy above the lowest (kcal/mol)
1	C2-C3-N4-C5 -85°; C3-N4-C5-C6 106°; C5-C6-O7-H27 0°; C8-C9-O10-C11 0°; C12-C13-O14-H32 0°; hydrogen bond N4-H···O21 2.16 Å	0.00
2	C2-C3-N4-C5 21°; C3-N4-C5-C6 98°; C5-C6-O7-H27 -10°; C8-C9-O10-C11 1°; C12-C13-O14-H32 0°; hydrogen bond O7-H···O21 1.84 Å	0.73
3	C2-C3-N4-C5 -161°; C3-N4-C5-C6 -108°; C5-C6-O7-H27 3°; C8-C9-O10-C11 0°; C12-C13-O14-H32 0°	1.11
4	C2-C3-N4-C5 -169°; C3-N4-C5-C6 78°; C5-C6-O7-H27 -178°; C8-C9-O10-C11 -2°; C12-C13-O14-H32 0°	6.62

**C#C[C@@H](Nc1nnc[nH]1)c1ccccc1N(C)[C@@H]1SSC[C@@H]1C**

conformer	shape	energy above the lowest (kcal/mol)
1	C2-C3-N4-C5 -150°; C3-N4-C5-N6 145°; C2-C3-C10-C11 -75°; C14-C15-N16-C17 88°; C15-N16-C18-S19 -41°	0.00
2	C2-C3-N4-C5 -72°; C3-N4-C5-N6 -127°; C2-C3-C10-C11 -19°; C14-C15-N16-C17 -37°; C15-N16-C18-S19 -82°	1.53
3	C2-C3-N4-C5 -72°; C3-N4-C5-N6 -134°; C2-C3-C10-C11 -31°; C14-C15-N16-C17 74°; C15-N16-C18-S19 -45°	1.72
4	C2-C3-N4-C5 -81°; C3-N4-C5-N6 -128°; C2-C3-C10-C11 -48°; C14-C15-N16-C17 -97°; C15-N16-C18-S19 -89°	3.00
5	C2-C3-N4-C5 -93°; C3-N4-C5-N6 -129°; C2-C3-C10-C11 -46°; C14-C15-N16-C17 31°; C15-N16-C18-S19 -138°	3.21

**C#C[C@@H](Nc1nnc[nH]1)c1ccccc1N(C)[C@@H]1SSC[C@H]1C**

conformer	shape	energy above the lowest (kcal/mol)
1	C2-C3-N4-C5 -59°; C3-N4-C5-N6 121°; C2-C3-C10-C11 -43°; C14-C15-N16-C17 25°; C15-N16-C18-S19 -146°	0.00
2	C2-C3-N4-C5 -148°; C3-N4-C5-N6 1°; C2-C3-C10-C11 100°; C14-C15-N16-C17 -83°; C15-N16-C18-S19 164°	0.76
3	C2-C3-N4-C5 76°; C3-N4-C5-N6 124°; C2-C3-C10-C11 -10°; C14-C15-N16-C17 -53°; C15-N16-C18-S19 68°	2.91
4	C2-C3-N4-C5 76°; C3-N4-C5-N6 -100°; C2-C3-C10-C11 -29°; C14-C15-N16-C17 79°; C15-N16-C18-S19 -36°	2.93
5	C2-C3-N4-C5 72°; C3-N4-C5-N6 126°; C2-C3-C10-C11 -34°; C14-C15-N16-C17 80°; C15-N16-C18-S19 -53°	3.04

**C#C[C@@H](Nc1nnc[nH]1)c1ccccc1N(C)[C@H]1SSC[C@@H]1C**

conformer	shape	energy above the lowest (kcal/mol)
1	C2-C3-N4-C5 -157°; C3-N4-C5-N6 -2°; C2-C3-C10-C11 -86°; C14-C15-N16-C17 39°; C15-N16-C18-S19 71°	0.00
2	C2-C3-N4-C5 78°; C3-N4-C5-N6 124°; C2-C3-C10-C11 -10°; C14-C15-N16-C17 92°; C15-N16-C18-S19 81°	0.17
3	C2-C3-N4-C5 78°; C3-N4-C5-N6 123°; C2-C3-C10-C11 -7°; C14-C15-N16-C17 77°; C15-N16-C18-S19 86°	0.43
4	C2-C3-N4-C5 -91°; C3-N4-C5-N6 132°; C2-C3-C10-C11 -18°; C14-C15-N16-C17 69°; C15-N16-C18-S19 -176°	1.91
5	C2-C3-N4-C5 -79°; C3-N4-C5-N6 -130°; C2-C3-C10-C11 -29°; C14-C15-N16-C17 61°; C15-N16-C18-S19 83°	2.06